Computed conformers (isolated molecules, atoms numbered as in the SMILES, hydrogens last, from a machine-learned potential, ±0.004 eV)

**C[Si](C)(C)CC(=S)OCCO**

| conformer | shape | energy above the lowest (eV) |
| --- | --- | --- |
| 1 | C1-Si2-C5-C6 57°; Si2-C5-C6-S7 92°; C5-C6-O8-C9 176°; C6-O8-C9-C10 -174°; O8-C9-C10-O11 65° | 0.000 |
| 2 | C1-Si2-C5-C6 -73°; Si2-C5-C6-S7 85°; C5-C6-O8-C9 177°; C6-O8-C9-C10 -90°; O8-C9-C10-O11 -65° | 0.026 |
| 3 | C1-Si2-C5-C6 -75°; Si2-C5-C6-S7 85°; C5-C6-O8-C9 176°; C6-O8-C9-C10 89°; O8-C9-C10-O11 63° | 0.054 |
| 4 | C1-Si2-C5-C6 168°; Si2-C5-C6-S7 -101°; C5-C6-O8-C9 -176°; C6-O8-C9-C10 83°; O8-C9-C10-O11 64° | 0.073 |
| 5 | C1-Si2-C5-C6 65°; Si2-C5-C6-S7 96°; C5-C6-O8-C9 175°; C6-O8-C9-C10 -173°; O8-C9-C10-O11 70° | 0.074 |

**C[Si](C)(C)CC(=S)OCOC(F)(F)F**

| conformer | shape | energy above the lowest (eV) |
| --- | --- | --- |
| 1 | C1-Si2-C5-C6 -168°; Si2-C5-C6-S7 -84°; C5-C6-O8-C9 -175°; C6-O8-C9-O10 83°; O8-C9-O10-C11 94° | 0.000 |
| 2 | C1-Si2-C5-C6 -76°; Si2-C5-C6-S7 87°; C5-C6-O8-C9 176°; C6-O8-C9-O10 -178°; O8-C9-O10-C11 -92° | 0.023 |
| 3 | C1-Si2-C5-C6 -86°; Si2-C5-C6-S7 -104°; C5-C6-O8-C9 -178°; C6-O8-C9-O10 178°; O8-C9-O10-C11 -94° | 0.028 |
| 4 | C1-Si2-C5-C6 -48°; Si2-C5-C6-S7 -87°; C5-C6-O8-C9 -179°; C6-O8-C9-O10 -81°; O8-C9-O10-C11 -87° | 0.029 |
| 5 | C1-Si2-C5-C6 -174°; Si2-C5-C6-S7 -90°; C5-C6-O8-C9 -180°; C6-O8-C9-O10 -81°; O8-C9-O10-C11 -89° | 0.032 |

**C[Si](C)(C)CC(=S)OCOc1ccccc1**

| conformer | shape | energy above the lowest (eV) |
| --- | --- | --- |
| 1 | C1-Si2-C5-C6 -161°; Si2-C5-C6-S7 -81°; C5-C6-O8-C9 -172°; C6-O8-C9-O10 85°; O8-C9-O10-C11 75° | 0.000 |
| 2 | C1-Si2-C5-C6 -46°; Si2-C5-C6-S7 100°; C5-C6-O8-C9 180°; C6-O8-C9-O10 -164°; O8-C9-O10-C11 76° | 0.012 |
| 3 | C1-Si2-C5-C6 42°; Si2-C5-C6-S7 -101°; C5-C6-O8-C9 180°; C6-O8-C9-O10 175°; O8-C9-O10-C11 -76° | 0.015 |
| 4 | C1-Si2-C5-C6 -172°; Si2-C5-C6-S7 96°; C5-C6-O8-C9 177°; C6-O8-C9-O10 -177°; O8-C9-O10-C11 -79° | 0.035 |
| 5 | C1-Si2-C5-C6 -68°; Si2-C5-C6-S7 89°; C5-C6-O8-C9 174°; C6-O8-C9-O10 -174°; O8-C9-O10-C11 70° | 0.048 |

**C[Si](C)(C)COC(=S)CCF**

| conformer | shape | energy above the lowest (eV) |
| --- | --- | --- |
| 1 | C1-Si2-C5-O6 -61°; Si2-C5-O6-C7 -97°; C5-O6-C7-S8 -3°; O6-C7-C9-C10 -106°; C7-C9-C10-F11 62° | 0.000 |
| 2 | C1-Si2-C5-O6 -61°; Si2-C5-O6-C7 169°; C5-O6-C7-S8 2°; O6-C7-C9-C10 102°; C7-C9-C10-F11 -63° | 0.025 |
| 3 | C1-Si2-C5-O6 175°; Si2-C5-O6-C7 98°; C5-O6-C7-S8 5°; O6-C7-C9-C10 46°; C7-C9-C10-F11 58° | 0.027 |
| 4 | C1-Si2-C5-O6 -58°; Si2-C5-O6-C7 180°; C5-O6-C7-S8 2°; O6-C7-C9-C10 52°; C7-C9-C10-F11 61° | 0.049 |
| 5 | C1-Si2-C5-O6 63°; Si2-C5-O6-C7 100°; C5-O6-C7-S8 1°; O6-C7-C9-C10 -84°; C7-C9-C10-F11 179° | 0.061 |

**C[Si](C)(C)COC(=S)COC(F)(F)F**

| conformer | shape | energy above the lowest (eV) |
| --- | --- | --- |
| 1 | C1-Si2-C5-O6 -57°; Si2-C5-O6-C7 177°; C5-O6-C7-S8 3°; O6-C7-C9-O10 21°; C7-C9-O10-C11 87° | 0.000 |
| 2 | C1-Si2-C5-O6 58°; Si2-C5-O6-C7 -179°; C5-O6-C7-S8 -3°; O6-C7-C9-O10 -24°; C7-C9-O10-C11 -85° | 0.002 |
| 3 | C1-Si2-C5-O6 -59°; Si2-C5-O6-C7 175°; C5-O6-C7-S8 2°; O6-C7-C9-O10 37°; C7-C9-O10-C11 -158° | 0.038 |
| 4 | C1-Si2-C5-O6 -115°; Si2-C5-O6-C7 -83°; C5-O6-C7-S8 2°; O6-C7-C9-O10 25°; C7-C9-O10-C11 87° | 0.039 |
| 5 | C1-Si2-C5-O6 -179°; Si2-C5-O6-C7 100°; C5-O6-C7-S8 7°; O6-C7-C9-O10 59°; C7-C9-O10-C11 -168° | 0.049 |

**C[Si](C)(C)COC(=S)C[Si](C)(C)C**

| conformer | shape | energy above the lowest (eV) |
| --- | --- | --- |
| 1 | C1-Si2-C5-O6 -62°; Si2-C5-O6-C7 179°; C5-O6-C7-S8 -2°; O6-C7-C9-Si10 -92°; C7-C9-Si10-C11 -79° | 0.000 |
| 2 | C1-Si2-C5-O6 -63°; Si2-C5-O6-C7 178°; C5-O6-C7-S8 0°; O6-C7-C9-Si10 87°; C7-C9-Si10-C11 -60° | 0.006 |
| 3 | C1-Si2-C5-O6 -178°; Si2-C5-O6-C7 99°; C5-O6-C7-S8 -3°; O6-C7-C9-Si10 88°; C7-C9-Si10-C11 -62° | 0.021 |
| 4 | C1-Si2-C5-O6 60°; Si2-C5-O6-C7 -100°; C5-O6-C7-S8 1°; O6-C7-C9-Si10 93°; C7-C9-Si10-C11 -161° | 0.031 |
| 5 | C1-Si2-C5-O6 -64°; Si2-C5-O6-C7 176°; C5-O6-C7-S8 -1°; O6-C7-C9-Si10 73°; C7-C9-Si10-C11 -95° | 0.038 |